## Calculated bonds broken and formed (isolated molecules, 298.15 K, bond dissociation enthalpies in kJ/mol, ±2 kJ/mol)

CC(=O)c1cnc(C(C)(C)C)nc1 + ammonia (N) -> acetamide (CC(N)=O) + CC(C)(C)c1ncccn1: ΔH -27.9 kJ/mol
  broken: C-C in CC(=O)c1cnc(C(C)(C)C)nc1 411.7, N-H in ammonia (N) 448.6
  formed: C-N in acetamide (CC(N)=O) 410.2, C-H in CC(C)(C)c1ncccn1 478.0